Molecules in contact, computed (gas phase, best geometry found, against the relaxed molecules far apart, ±0.004 eV)

pair                    energy gained on contact (eV)  closest contact
S=C(S)CCl with c1ccoc1  0.199                          H···O 2.44 Å